Calculated positions (pm), a relaxed molecule. Atoms in the order of the SMILES, hydrogens last

## CN(C)[C@H]1CC[C@H](C#N)C1=O

23
CN(C)[C@H]1CC[C@H](C#N)C1=O
C -240.1 48.5 111.6
N -163.6 -27.7 13.7
C -191.3 19.4 -121.1
C -22.9 -34.5 45.7
C 55.0 -148.5 -20.2
C 201.4 -107.6 -2.5
C 199.9 42.3 -35.4
C 310.0 119.3 20.3
N 398.0 177.7 67.4
C 61.6 89.8 13.9
O 26.4 204.4 20.8
H -216.5 155.4 110.7
H -220.8 9.1 211.2
H -346.2 36.1 90.3
H -165.4 124.9 -135.9
H -297.7 7.2 -140.9
H -137.2 -40.6 -194.1
H -14.3 -47.5 154.2
H 30.5 -154.4 -126.4
H 31.7 -244.5 24.9
H 270.1 -163.2 -65.9
H 232.3 -121.5 101.2
H 199.1 56.4 -143.9